# Reaction energies (computed, isolated molecules, 298.15 K, ±3 kJ/mol)

reaction	reaction enthalpy (kJ/mol)	Gibbs energy of reaction (kJ/mol)
CC(=O)OCNS(=O)(=O)C(N)Cl + hydrogen chloride, Cl ⇌ CC(=O)OCNS(=O)(=O)CN + chlorine, ClCl	114	110
ethane, CC + NCS(=O)(=O)NCOC=O ⇌ CC(=O)OCNS(=O)(=O)CN + methane, C	-44	-43
acetic acid, CC(=O)O + NCS(=O)(=O)NCO ⇌ CC(=O)OCNS(=O)(=O)CN + water, O	-4	2
CC(=O)OC(Cl)NS(=O)(=O)CN + hydrogen chloride, Cl ⇌ CC(=O)OCNS(=O)(=O)CN + chlorine, ClCl	116	112